Calculated vibrations (gas phase, harmonic)

**CP(C)/C(=C/C(F)F)C1CC1, C8H13F2P**

Frequencies (harmonic, cm-1): 31, 56, 76, 95, 134, 152, 184, 212, 234, 241, 272, 291, 314, 411, 456, 482, 562, 614, 685, 730, 737, 800, 827, 829, 860, 880, 890, 921, 952, 966, 1008, 1060, 1073, 1093, 1108, 1133, 1138, 1181, 1207, 1228, 1306, 1318, 1328, 1386, 1388, 1424, 1467, 1471, 1475, 1477, 1486, 1514, 1682, 3030, 3031, 3120, 3120, 3129, 3132, 3143, 3145, 3146, 3150, 3178, 3232, 3245
Zero-point energy: 512 kJ/mol
Entropy at 298.15 K (vibrations below 60 cm^-1 counted as 60): 474.2 J/(mol K)
Rotational constants (GHz): 1.170, 0.656, 0.483

**CP(C)/C(=C\C(F)F)C1CC1, C8H13F2P**

Frequencies (harmonic, cm-1): 20, 55, 68, 96, 142, 154, 169, 202, 212, 235, 257, 289, 396, 412, 437, 497, 556, 597, 676, 705, 727, 790, 829, 836, 863, 880, 900, 925, 940, 969, 1023, 1054, 1074, 1085, 1114, 1134, 1149, 1179, 1204, 1233, 1304, 1317, 1332, 1388, 1405, 1413, 1465, 1468, 1472, 1478, 1479, 1513, 1686, 3031, 3036, 3117, 3124, 3131, 3132, 3139, 3142, 3152, 3157, 3165, 3232, 3247
Zero-point energy: 512 kJ/mol
Entropy at 298.15 K (vibrations below 60 cm^-1 counted as 60): 476.0 J/(mol K)
Rotational constants (GHz): 1.071, 0.673, 0.503

**CP(C)/C(=C/[N+](=O)[O-])C1CC1, C7H12NO2P**

Frequencies (harmonic, cm-1): 24, 50, 94, 114, 154, 184, 197, 223, 235, 266, 284, 290, 327, 387, 480, 605, 686, 711, 723, 733, 751, 790, 833, 848, 849, 884, 892, 923, 926, 963, 969, 1024, 1060, 1092, 1129, 1191, 1205, 1233, 1316, 1330, 1339, 1376, 1399, 1467, 1469, 1473, 1481, 1485, 1507, 1572, 1643, 3031, 3036, 3118, 3123, 3133, 3144, 3148, 3150, 3218, 3236, 3249, 3264
Zero-point energy: 485 kJ/mol
Entropy at 298.15 K (vibrations below 60 cm^-1 counted as 60): 461.9 J/(mol K)
Rotational constants (GHz): 1.187, 0.753, 0.518

**CP(C)/C(=C\[N+](=O)[O-])C1CC1, C7H12NO2P**

Frequencies (harmonic, cm-1): 26, 71, 89, 135, 148, 175, 184, 218, 254, 270, 279, 288, 347, 397, 488, 594, 662, 704, 719, 731, 750, 794, 839, 841, 861, 870, 900, 920, 932, 972, 999, 1054, 1072, 1094, 1135, 1156, 1204, 1234, 1302, 1314, 1332, 1381, 1401, 1466, 1470, 1473, 1482, 1490, 1513, 1561, 1638, 3033, 3039, 3113, 3118, 3139, 3145, 3157, 3168, 3170, 3235, 3246, 3251
Zero-point energy: 485 kJ/mol
Entropy at 298.15 K (vibrations below 60 cm^-1 counted as 60): 459.6 J/(mol K)
Rotational constants (GHz): 1.131, 0.852, 0.532